Calculated bond strengths (isolated molecules, 298.15 K, ±0.5 kcal/mol):

**C=CCNC=CC=O**

bond	radicals formed	bond dissociation enthalpy (kcal/mol)
C-N	[CH2]C=C + [NH]C=CC=O	64.9
C-H	C=C[CH]NC=CC=O + [H]	82.3
C-C	[CH]=C + [CH2]NC=CC=O	90.4
C-H	C=CCNC=C[C]=O + [H]	92.6
N-H	C=CC[N]C=CC=O + [H]	93.4
C-C	[CH]=CNCC=C + [CH]=O	107.3
C-H	C=CCN[C]=CC=O + [H]	108.8
C-H	C=[C]CNC=CC=O + [H]	108.9
C-N	C=CC[NH] + [CH]=CC=O	110.2
C-H	[CH]=CCNC=CC=O + [H]	112.0
C-H	C=CCNC=[C]C=O + [H]	116.3

**C=CCNC=CCC#N**

bond	radicals formed	bond dissociation enthalpy (kcal/mol)
C-N	[CH2]C=C + N#CCC=C[NH]	56.5
C-H	C=CCNC=C[CH]C#N + [H]	75.3
C-H	C=C[CH]NC=CCC#N + [H]	78.0
N-H	C=CC[N]C=CCC#N + [H]	86.6
C-C	[CH]=C + [CH2]NC=CCC#N	92.6
C-C	[CH]=CNCC=C + [CH2]C#N	95.3
C-N	C=CC[NH] + [CH]=CCC#N	101.6
C-C	[CH2]C=CNCC=C + [C]#N	103.6
C-H	C=CCN[C]=CCC#N + [H]	107.2
C-H	C=[C]CNC=CCC#N + [H]	108.2
C-H	[CH]=CCNC=CCC#N + [H]	111.4
C-H	C=CCNC=[C]CC#N + [H]	112.0